## Vibrations of C[C@@H](B(O)O)c1ncc(Br)cn1, C6H8BBrN2O2, computed (gas phase, harmonic)

Vibrational wavenumbers, cm⁻¹: 30, 57, 77, 123, 171, 194, 233, 248, 262, 340, 347, 396, 411, 512, 531, 573, 644, 685, 702, 773, 800, 829, 857, 950, 987, 989, 1030, 1035, 1039, 1088, 1134, 1148, 1176, 1222, 1283, 1301, 1346, 1389, 1402, 1416, 1455, 1467, 1509, 1514, 1583, 1611, 3034, 3087, 3113, 3127, 3184, 3190, 3643, 3855
Zero-point energy: 93.1 kcal/mol
Entropy at 298.15 K (vibrations below 60 cm^-1 counted as 60): 455.8 J/(mol K)
Rotational constants (GHz): 2.166, 0.260, 0.245